# Conformers, calculated (isolated molecules, atoms numbered as in the SMILES, hydrogens last, machine-learned potential, ±0.004 eV)

## CC(=O)c1n[nH]c(/C=N/O)c1S

| conformer | shape | relative energy (eV) |
| --- | --- | --- |
| 1 | C1-C2-C4-N5 0°; N6-C7-C8-N9 0°; C8-N9-O10-H18 -180°; C7-C11-S12-H19 179° | 0.000 |
| 2 | C1-C2-C4-N5 0°; N6-C7-C8-N9 180°; C8-N9-O10-H18 -180°; C7-C11-S12-H19 -180° | 0.101 |
| 3 | C1-C2-C4-N5 2°; N6-C7-C8-N9 -1°; C8-N9-O10-H18 179°; C7-C11-S12-H19 -2° | 0.106 |
| 4 | C1-C2-C4-N5 0°; N6-C7-C8-N9 180°; C8-N9-O10-H18 -180°; C7-C11-S12-H19 0° | 0.136 |

## CC(=O)c1n[nH]c(/C=N\O)c1S

| conformer | shape | relative energy (eV) |
| --- | --- | --- |
| 1 | C1-C2-C4-N5 0°; N6-C7-C8-N9 -1°; C8-N9-O10-H18 180°; C7-C11-S12-H19 180°; hydrogen bond N6-H···O10 2.08 Å | 0.000 |
| 2 | C1-C2-C4-N5 -1°; N6-C7-C8-N9 0°; C8-N9-O10-H18 179°; C7-C11-S12-H19 1°; hydrogen bond N6-H···O10 2.06 Å | 0.118 |